## Deprotonation enthalpies, computed (isolated molecules, 298.15 K, from a machine-learned potential, ±0.5 kcal/mol)

### CC(=O)Nc1ccc(OC(C)=O)nc1

ion formed: atom, deprotonation enthalpy (kcal/mol)
CC(=O)[N-]c1ccc(OC(C)=O)nc1: N, 338.8
[CH2-]C(=O)Oc1ccc(NC(C)=O)cn1: C, 356.0
[CH2-]C(=O)Nc1ccc(OC(C)=O)nc1: C, 360.1

### CC(=O)CC=CCC(C)(C)C

CC(=O)[CH-]C=CCC(C)(C)C: C, 351.7
[CH2-]C(=O)CC=CCC(C)(C)C: C, 363.8

### C#CCC=CCN

[C-]#CCC=CCN: C, 377.0
C#CCC=CC[NH-]: N, 391.9

### C#Cc1ccnc(OC(C)=O)c1

C#Cc1ccnc(OC([CH2-])=O)c1: C, 357.0
[C-]#Cc1ccnc(OC(C)=O)c1: C, 359.7